Enthalpies of homolysis of CN(C)COS(C)(=O)=O (computed, isolated molecules, 298.15 K, from a machine-learned potential, ±0.5 kcal/mol):

| bond | radicals formed | enthalpy of homolysis (kcal/mol) |
| --- | --- | --- |
| C-S | CN(C)CO[S](=O)=O + [CH3] (methyl radical) | 77.8 |
| O-S | CN(C)C[O] + C[S](=O)=O | 81.8 |
| C-N | [CH3] (methyl radical) + C[N]COS(C)(=O)=O | 83.3 |
| C-O | [CH2]N(C)C + CS([O])(=O)=O | 84.8 |
| C-N | C[N]C + [CH2]OS(C)(=O)=O | 85.4 |
| C-H | [CH2]N(C)COS(C)(=O)=O + [H] (hydrogen atom) | 94.4 |
| C-H | CN(C)[CH]OS(C)(=O)=O + [H] (hydrogen atom) | 95.8 |
| C-H | [CH2]S(=O)(=O)OCN(C)C + [H] (hydrogen atom) | 104.3 |